**Calculated acidities (gas phase, 298.15 K, ±0.5 kcal/mol)**

**CC(=O)OCNC(=O)CC(=O)O**

ion formed	atom	deprotonation enthalpy (kcal/mol)
CC(=O)OCNC(=O)CC(=O)[O-]	O	328.2
CC(=O)OC[N-]C(=O)CC(=O)O	N	333.4
CC(=O)OCNC(=O)[CH-]C(=O)O	C	336.4
[CH2-]C(=O)OCNC(=O)CC(=O)O	C	351.1

**COC(=S)CS(C)(=O)=O**

ion formed	atom	deprotonation enthalpy (kcal/mol)
COC(=S)[CH-]S(C)(=O)=O	C	333.4
[CH2-]S(=O)(=O)CC(=S)OC	C	360.1

**CSCOc1cccc(S(C)(=O)=O)c1**

ion formed	atom	deprotonation enthalpy (kcal/mol)
[CH2-]S(=O)(=O)c1cccc(OCSC)c1	C	362.6

**CN(C)COO**

ion formed	atom	deprotonation enthalpy (kcal/mol)
CN(C)CO[O-]	O	368.2

**O=CC1C=CNC=C1**

ion formed	atom	deprotonation enthalpy (kcal/mol)
O=C[C-]1C=CNC=C1	C	351.6
O=CC1C=C[N-]C=C1	N	353.6

**COCCC(O)([SiH3])C#N**

ion formed	atom	deprotonation enthalpy (kcal/mol)
COCCC([O-])([SiH3])C#N	O	350.5